**Calculated enthalpies of homolysis (isolated molecules, 298.15 K, some bonds left out, machine-learned potential, ±0.02 eV)**

**COC(=O)C1CC(OC)C(=O)O1**

bond: radicals formed | enthalpy of homolysis (eV)
C-O: COC(=O)C1C[CH]C(=O)O1 + C[O] (methoxy radical) | 3.469
C-O: COC(=O)C1CC([O])C(=O)O1 + [CH3] (methyl radical) | 3.709
C-H: CO[C]1CC(C(=O)OC)OC1=O + [H] (hydrogen atom) | 3.769
C-C: CO[C]=O + COC1C[CH]OC1=O | 3.872
C-O: [CH3] (methyl radical) + COC1CC(C([O])=O)OC1=O | 3.889
C-H: COC(=O)[C]1CC(OC)C(=O)O1 + [H] (hydrogen atom) | 3.894
C-H: [CH2]OC1CC(C(=O)OC)OC1=O + [H] (hydrogen atom) | 4.247
C-H: [CH2]OC(=O)C1CC(OC)C(=O)O1 + [H] (hydrogen atom) | 4.372
C-O: C[O] (methoxy radical) + COC1CC([C]=O)OC1=O | 4.374
C-H: COC(=O)C1[CH]C(OC)C(=O)O1 + [H] (hydrogen atom) | 4.400

**COC(=O)C1CC(OC)OC1=O**

C-O: COC(=O)C1CC([O])OC1=O + [CH3] (methyl radical) | 3.731
C-C: CO[C]=O + COC1C[CH]C(=O)O1 | 3.764
C-O: [CH3] (methyl radical) + COC1CC(C([O])=O)C(=O)O1 | 3.899
C-O: COC(=O)C1C[CH]OC1=O + C[O] (methoxy radical) | 4.027
C-H: COC(=O)[C]1CC(OC)OC1=O + [H] (hydrogen atom) | 4.043
C-H: [CH2]OC1CC(C(=O)OC)C(=O)O1 + [H] (hydrogen atom) | 4.260
C-H: CO[C]1CC(C(=O)OC)C(=O)O1 + [H] (hydrogen atom) | 4.291
C-H: [CH2]OC(=O)C1CC(OC)OC1=O + [H] (hydrogen atom) | 4.339
C-O: C[O] (methoxy radical) + COC1CC([C]=O)C(=O)O1 | 4.433
C-H: COC(=O)C1[CH]C(OC)OC1=O + [H] (hydrogen atom) | 4.465

**COC(=O)C1CC(S(C)(=O)=O)C(=O)O1**

C-S: COC(=O)C1C[CH]C(=O)O1 + C[S](=O)=O | 2.852
C-S: COC(=O)C1CC([S](=O)=O)C(=O)O1 + [CH3] (methyl radical) | 3.260
C-C: CO[C]=O + CS(=O)(=O)C1C[CH]OC1=O | 3.897
C-O: [CH3] (methyl radical) + CS(=O)(=O)C1CC(C([O])=O)OC1=O | 3.936
C-H: COC(=O)[C]1CC(S(C)(=O)=O)C(=O)O1 + [H] (hydrogen atom) | 3.938
C-H: COC(=O)C1C[C](S(C)(=O)=O)C(=O)O1 + [H] (hydrogen atom) | 4.214
C-H: COC(=O)C1[CH]C(S(C)(=O)=O)C(=O)O1 + [H] (hydrogen atom) | 4.318
C-H: [CH2]OC(=O)C1CC(S(C)(=O)=O)C(=O)O1 + [H] (hydrogen atom) | 4.349
C-O: C[O] (methoxy radical) + CS(=O)(=O)C1CC([C]=O)OC1=O | 4.382
C-H: [CH2]S(=O)(=O)C1CC(C(=O)OC)OC1=O + [H] (hydrogen atom) | 4.542

**COC(=O)C1CC(S(C)(=O)=O)OC1=O**

C-S: COC(=O)C1C[CH]OC1=O + C[S](=O)=O | 3.003
C-S: COC(=O)C1CC([S](=O)=O)OC1=O + [CH3] (methyl radical) | 3.174
C-C: CO[C]=O + CS(=O)(=O)C1C[CH]C(=O)O1 | 3.761
C-O: [CH3] (methyl radical) + CS(=O)(=O)C1CC(C([O])=O)C(=O)O1 | 3.927
C-H: COC(=O)[C]1CC(S(C)(=O)=O)OC1=O + [H] (hydrogen atom) | 4.051
C-H: COC(=O)C1C[C](S(C)(=O)=O)OC1=O + [H] (hydrogen atom) | 4.333
C-H: [CH2]OC(=O)C1CC(S(C)(=O)=O)OC1=O + [H] (hydrogen atom) | 4.346
C-H: COC(=O)C1[CH]C(S(C)(=O)=O)OC1=O + [H] (hydrogen atom) | 4.380
C-O: C[O] (methoxy radical) + CS(=O)(=O)C1CC([C]=O)C(=O)O1 | 4.443
C-H: [CH2]S(=O)(=O)C1CC(C(=O)OC)C(=O)O1 + [H] (hydrogen atom) | 4.551

**COC(=O)C1CC(S)OC1=O**

C-S: COC(=O)C1C[CH]OC1=O + [SH] (sulfanyl radical) | 3.178
C-C: CO[C]=O + O=C1[CH]CC(S)O1 | 3.754
S-H: COC(=O)C1CC([S])OC1=O + [H] (hydrogen atom) | 3.834
C-O: [CH3] (methyl radical) + [O]C(=O)C1CC(S)OC1=O | 3.918
C-H: COC(=O)[C]1CC(S)OC1=O + [H] (hydrogen atom) | 4.034
C-H: COC(=O)C1C[C](S)OC1=O + [H] (hydrogen atom) | 4.105
C-H: COC(=O)C1[CH]C(S)OC1=O + [H] (hydrogen atom) | 4.281
C-H: [CH2]OC(=O)C1CC(S)OC1=O + [H] (hydrogen atom) | 4.366
C-O: C[O] (methoxy radical) + O=[C]C1CC(S)OC1=O | 4.442

**COC(=O)C1CC(SC)C(=O)O1**

C-S: COC(=O)C1C[CH]C(=O)O1 + C[S] | 2.947
C-S: COC(=O)C1CC([S])C(=O)O1 + [CH3] (methyl radical) | 3.313
C-H: COC(=O)C1C[C](SC)C(=O)O1 + [H] (hydrogen atom) | 3.688
C-C: CO[C]=O + CSC1C[CH]OC1=O | 3.857
C-H: COC(=O)[C]1CC(SC)C(=O)O1 + [H] (hydrogen atom) | 3.863
C-H: [CH2]SC1CC(C(=O)OC)OC1=O + [H] (hydrogen atom) | 4.157
C-H: COC(=O)C1[CH]C(SC)C(=O)O1 + [H] (hydrogen atom) | 4.305
C-H: [CH2]OC(=O)C1CC(SC)C(=O)O1 + [H] (hydrogen atom) | 4.338
C-O: C[O] (methoxy radical) + CSC1CC([C]=O)OC1=O | 4.362

**COC(=O)C1CC(c2ccccc2)C(=O)O1**

C-H: COC(=O)C1C[C](c2ccccc2)C(=O)O1 + [H] (hydrogen atom) | 3.568
C-C: CO[C]=O + O=C1O[CH]CC1c1ccccc1 | 3.868
C-H: COC(=O)[C]1CC(c2ccccc2)C(=O)O1 + [H] (hydrogen atom) | 3.878
C-O: [CH3] (methyl radical) + [O]C(=O)C1CC(c2ccccc2)C(=O)O1 | 3.889
C-C: COC(=O)C1C[CH]C(=O)O1 + [c]1ccccc1 (phenyl radical) | 4.234
C-H: COC(=O)C1[CH]C(c2ccccc2)C(=O)O1 + [H] (hydrogen atom) | 4.321
C-H: [CH2]OC(=O)C1CC(c2ccccc2)C(=O)O1 + [H] (hydrogen atom) | 4.333
C-O: C[O] (methoxy radical) + O=[C]C1CC(c2ccccc2)C(=O)O1 | 4.378
C-H: COC(=O)C1CC(c2[c]cccc2)C(=O)O1 + [H] (hydrogen atom) | 4.850
C-H: COC(=O)C1CC(c2c[c]ccc2)C(=O)O1 + [H] (hydrogen atom) | 4.892
C-H: COC(=O)C1CC(c2cc[c]cc2)C(=O)O1 + [H] (hydrogen atom) | 4.901

**COC(=O)C1CC(c2ccccc2)OC1=O**

C-H: COC(=O)C1C[C](c2ccccc2)OC1=O + [H] (hydrogen atom) | 3.736
C-C: CO[C]=O + O=C1[CH]CC(c2ccccc2)O1 | 3.764
C-O: [CH3] (methyl radical) + [O]C(=O)C1CC(c2ccccc2)OC1=O | 3.901
C-H: COC(=O)[C]1CC(c2ccccc2)OC1=O + [H] (hydrogen atom) | 4.035
C-H: [CH2]OC(=O)C1CC(c2ccccc2)OC1=O + [H] (hydrogen atom) | 4.338
C-H: COC(=O)C1[CH]C(c2ccccc2)OC1=O + [H] (hydrogen atom) | 4.373
C-O: C[O] (methoxy radical) + O=[C]C1CC(c2ccccc2)OC1=O | 4.415
C-C: COC(=O)C1C[CH]OC1=O + [c]1ccccc1 (phenyl radical) | 4.418
C-H: COC(=O)C1CC(c2c[c]ccc2)OC1=O + [H] (hydrogen atom) | 4.891
C-H: COC(=O)C1CC(c2[c]cccc2)OC1=O + [H] (hydrogen atom) | 4.896
C-H: COC(=O)C1CC(c2cc[c]cc2)OC1=O + [H] (hydrogen atom) | 4.903